Conformers of COC[N@@]1C[C@H]1Oc1ccccc1 (computed, gas phase, atoms numbered as in the SMILES, hydrogens last, from a machine-learned potential, ±0.1 kcal/mol)

conformer: shape | ΔE (kcal/mol)
1: C1-O2-C3-N4 -69°; O2-C3-N4-C5 -170°; C5-C6-O7-C8 161°; C6-O7-C8-C9 -17° | 0.00
2: C1-O2-C3-N4 -68°; O2-C3-N4-C5 -174°; C5-C6-O7-C8 161°; C6-O7-C8-C9 162° | 0.01
3: C1-O2-C3-N4 68°; O2-C3-N4-C5 83°; C5-C6-O7-C8 157°; C6-O7-C8-C9 -13° | 0.27
4: C1-O2-C3-N4 67°; O2-C3-N4-C5 79°; C5-C6-O7-C8 157°; C6-O7-C8-C9 -14° | 0.30
5: C1-O2-C3-N4 169°; O2-C3-N4-C5 -166°; C5-C6-O7-C8 162°; C6-O7-C8-C9 164° | 1.37